# Car of single atoms of C, C26, computed

Start (Å):
C -4.83 -0.05 -0.09
C -3.42 0.04 0.01
C -2.05 0.06 0.04
C -0.64 -0.04 -0.01
C 0.85 0.12 0.06
C 2.33 0.01 0.04
C 3.68 0.06 0.01
C 4.80 0.16 0.14
C 4.91 1.79 -0.04
C 3.64 1.93 -0.00
C 2.29 2.07 0.03
C 1.64 3.35 -0.00
C 0.51 3.79 -0.03
C -0.87 3.77 -0.08
C -2.07 3.47 -0.07
C -2.70 2.39 0.01
C -3.94 1.90 0.02
C -4.81 1.37 0.05
C -1.51 -1.39 0.02
C -4.23 -1.48 -0.03
C -3.54 -2.58 -0.03
C -2.27 -2.65 -0.03
C 4.24 -1.39 -0.01
C 1.55 -1.44 -0.01
C 2.30 -2.54 0.08
C 3.62 -2.69 -0.04

Relaxed: C26
Energy released: 2658 kJ/mol, ±2%


# House of single atoms of H and O, H10O5

Start (Å):
O (-2.13, 0.01, 0.03); O (-1.08, 0.01, 0.04); O (0.85, -0.07, -0.06); H (1.88, 0.08, 0.02); H (2.18, 0.69, -0.00); H (2.29, 1.84, 0.01); H (2.19, 2.85, 0.01); H (1.61, 3.62, 0.07); H (0.79, 4.22, 0.10); H (0.04, 4.96, -0.01); O (-0.60, 4.48, 0.07); H (-1.43, 3.69, -0.04); O (-2.04, 3.06, -0.02); H (-2.14, 2.07, -0.01); H (-2.23, 1.05, -0.03)

Relaxed: H2O3, 2 H2O and 2 H2 (hydrogen)
Energy released: 454 kcal/mol, ±2%


# Wheel of single atoms of C, C27

Start (Å):
C (4.10, 0.10, -0.02); C (3.60, 1.37, 0.00); C (3.14, 2.52, -0.01); C (2.04, 3.53, -0.02); C (0.73, 3.84, 0.06); C (-0.67, 3.87, 0.11); C (-1.97, 3.48, 0.06); C (-3.02, 2.55, 0.01); C (-3.81, 1.32, 0.04); C (-4.10, 0.00, -0.11); C (-3.72, -1.32, -0.08); C (-2.97, -2.49, -0.00); C (-1.93, -3.53, -0.09); C (-0.62, -3.93, 0.00); C (0.68, -3.91, -0.06); C (1.88, -3.47, 0.04); C (2.93, -2.53, -0.13); C (3.61, -1.39, 0.07); C (-2.78, -0.03, -0.04); C (-1.39, 0.06, -0.05); C (0.01, 0.02, 0.13); C (1.30, 0.04, -0.05); C (2.68, 0.01, -0.02); C (-0.03, -2.78, -0.02); C (0.12, -1.34, -0.03); C (0.07, 1.37, -0.01); C (-0.03, 2.74, -0.01)

Relaxed: C27
Energy released: 28.2 eV, ±2%